## Electron affinities of radicals, computed (isolated molecules, 298.15 K, machine-learned potential, ±1.9 kJ/mol)

| radical | anion | electron affinity (kJ/mol) |
| --- | --- | --- |
| C[N]c1cnc(C)[nH]1 | C[N-]c1cnc(C)[nH]1 | 114 |
| CNC1=CN=C(C)[N]1 | CNc1cnc(C)[n-]1 | 169 |
| CC[C]1CC(F)OC1=O | CC[C-]1CC(F)OC1=O | 187 |